Computed conformers (isolated molecules, atoms numbered as in the SMILES, hydrogens last, machine-learned potential, ±0.1 kcal/mol):

CP(C)[C@H]1CCNS1

conformer: shape; ΔE (kcal/mol)
- 1: C1-P2-C4-C5 175°; 0.00
- 2: C1-P2-C4-C5 -173°; 0.12
- 3: C1-P2-C4-C5 -65°; 0.76
- 4: C1-P2-C4-C5 61°; 1.59

CP(C)C1CCOCC1

conformer: shape | ΔE (kcal/mol)
- 1: C1-P2-C4-C5 -70°; P2 on C4 equatorial | 0.00
- 2: C1-P2-C4-C5 -54°; P2 on C4 equatorial | 0.88
- 3: C1-P2-C4-C5 74° | 5.34
- 4: C1-P2-C4-C5 -177° | 6.10
- 5: C1-P2-C4-C5 177° | 7.30

CP(C)[C@H]1CCS[C@@H]1S(N)(=O)=O

- 1: C1-P2-C4-C5 162°; S7-C8-S9-N10 55°; C8-S9-N10-H25 -60° | 0.00
- 2: C1-P2-C4-C5 -77°; S7-C8-S9-N10 59°; C8-S9-N10-H25 137° | 0.42
- 3: C1-P2-C4-C5 170°; S7-C8-S9-N10 49°; C8-S9-N10-H25 -64° | 1.28
- 4: C1-P2-C4-C5 -75°; S7-C8-S9-N10 -54°; C8-S9-N10-H25 -136° | 1.44
- 5: C1-P2-C4-C5 -30°; S7-C8-S9-N10 60°; C8-S9-N10-H25 -100° | 1.64